Conformers (computed, gas phase, atoms numbered as in the SMILES, hydrogens last, ±0.4 kJ/mol)

CNc1nc(OCc2cccc3nonc23)c(NN)cc1C(=O)O:

conformer  shape                                                                                                                       ΔE (kJ/mol)
1          C1-N2-C3-N4 -1°; N4-C5-O6-C7 11°; C5-O6-C7-C8 69°; O6-C7-C8-C9 -137°; C5-C17-N18-N19 158°; hydrogen bond N2-H···O23 1.91 Å  0.0
2          C1-N2-C3-N4 6°; N4-C5-O6-C7 1°; C5-O6-C7-C8 -71°; O6-C7-C8-C9 -31°; C5-C17-N18-N19 -157°; hydrogen bond N2-H···O23 1.92 Å   0.6
3          C1-N2-C3-N4 2°; N4-C5-O6-C7 6°; C5-O6-C7-C8 173°; O6-C7-C8-C9 119°; C5-C17-N18-N19 157°; hydrogen bond N2-H···O23 1.92 Å    2.2
4          C1-N2-C3-N4 -8°; N4-C5-O6-C7 2°; C5-O6-C7-C8 72°; O6-C7-C8-C9 28°; C5-C17-N18-N19 -158°                                     7.5
5          C1-N2-C3-N4 -3°; N4-C5-O6-C7 -1°; C5-O6-C7-C8 175°; O6-C7-C8-C9 -9°; C5-C17-N18-N19 -160°                                   18.9

CNc1nc2c([nH]1)[C@@H](C(C)(C)[C@H](N)c1cnccn1)CCC2:

conformer  shape                                                                                                                              ΔE (kJ/mol)
1          C1-N2-C3-N4 152°; C6-C8-C9-C10 47°; C8-C9-C12-N13 83°; C9-C12-N13-H36 -170°; C9-C12-C14-C15 -83°; hydrogen bond N7-H···N13 1.92 Å  0.0
2          C1-N2-C3-N4 -12°; C6-C8-C9-C10 64°; C8-C9-C12-N13 -43°; C9-C12-N13-H36 -51°; C9-C12-C14-C15 -95°; hydrogen bond N7-H···N13 2.14 Å  1.2
3          C1-N2-C3-N4 7°; C6-C8-C9-C10 -176°; C8-C9-C12-N13 -65°; C9-C12-N13-H36 62°; C9-C12-C14-C15 85°                                     5.0
4          C1-N2-C3-N4 149°; C6-C8-C9-C10 -171°; C8-C9-C12-N13 -68°; C9-C12-N13-H36 57°; C9-C12-C14-C15 86°                                   5.6
5          C1-N2-C3-N4 147°; C6-C8-C9-C10 -52°; C8-C9-C12-N13 178°; C9-C12-N13-H36 156°; C9-C12-C14-C15 -98°                                  10.2

CNc1nc2c(c(S(=O)(=O)c3nnon3)n1)[C@@H](Cl)OCC2:

conformer  shape                                                  ΔE (kJ/mol)
1          C1-N2-C3-N4 -178°; C6-C7-S8-O9 38°; C7-S8-C11-N12 94°  0.0
2          C1-N2-C3-N4 4°; C6-C7-S8-O9 37°; C7-S8-C11-N12 95°     2.5
3          C1-N2-C3-N4 178°; C6-C7-S8-O9 25°; C7-S8-C11-N12 155°  6.2
4          C1-N2-C3-N4 1°; C6-C7-S8-O9 28°; C7-S8-C11-N12 -38°    7.7

CNc1nc2sc(/C(SC)=C(/F)S(C)(=O)=O)nc2cc1/C=N\O:

conformer  shape                                                                                                                            ΔE (kJ/mol)
1          C1-N2-C3-N4 8°; S6-C7-C8-S9 -63°; C7-C8-S9-C10 -34°; C8-C11-S13-C14 89°; C19-C20-C21-N22 -135°; hydrogen bond N2-H···O23 1.96 Å  0.0
2          C1-N2-C3-N4 8°; S6-C7-C8-S9 -49°; C7-C8-S9-C10 149°; C8-C11-S13-C14 96°; C19-C20-C21-N22 -135°; hydrogen bond N2-H···O23 1.96 Å  1.3
3          C1-N2-C3-N4 -8°; S6-C7-C8-S9 -52°; C7-C8-S9-C10 150°; C8-C11-S13-C14 95°; C19-C20-C21-N22 134°; hydrogen bond N2-H···O23 1.96 Å  1.4
4          C1-N2-C3-N4 8°; S6-C7-C8-S9 63°; C7-C8-S9-C10 35°; C8-C11-S13-C14 -89°; C19-C20-C21-N22 -37°                                     2.5
5          C1-N2-C3-N4 -8°; S6-C7-C8-S9 -50°; C7-C8-S9-C10 149°; C8-C11-S13-C14 95°; C19-C20-C21-N22 35°                                    3.9

CNc1nc2sc(/C(SC)=C(\F)S(C)(=O)=O)nc2cc1/C=N/O:

conformer  shape                                                                                                                              ΔE (kJ/mol)
1          C1-N2-C3-N4 0°; S6-C7-C8-S9 -176°; C7-C8-S9-C10 -78°; C8-C11-S13-C14 71°; C19-C20-C21-N22 -180°; hydrogen bond N2-H···N22 1.95 Å   0.0
2          C1-N2-C3-N4 -1°; S6-C7-C8-S9 -15°; C7-C8-S9-C10 -78°; C8-C11-S13-C14 -170°; C19-C20-C21-N22 180°; hydrogen bond N2-H···N22 1.95 Å  0.8
3          C1-N2-C3-N4 1°; S6-C7-C8-S9 57°; C7-C8-S9-C10 41°; C8-C11-S13-C14 72°; C19-C20-C21-N22 -180°; hydrogen bond N2-H···N22 1.95 Å      3.9

CNc1nc2sc(/C(SC)=C(\F)S(C)(=O)=O)nc2cc1/C=N\O:

conformer  shape                                                                                                                            ΔE (kJ/mol)
1          C1-N2-C3-N4 8°; S6-C7-C8-S9 10°; C7-C8-S9-C10 85°; C8-C11-S13-C14 -73°; C19-C20-C21-N22 -134°; hydrogen bond N2-H···O23 1.96 Å   0.0
2          C1-N2-C3-N4 -8°; S6-C7-C8-S9 177°; C7-C8-S9-C10 73°; C8-C11-S13-C14 173°; C19-C20-C21-N22 134°; hydrogen bond N2-H···O23 1.96 Å  3.1
3          C1-N2-C3-N4 -7°; S6-C7-C8-S9 16°; C7-C8-S9-C10 78°; C8-C11-S13-C14 170°; C19-C20-C21-N22 38°                                     3.7
4          C1-N2-C3-N4 -8°; S6-C7-C8-S9 -70°; C7-C8-S9-C10 -32°; C8-C11-S13-C14 -75°; C19-C20-C21-N22 37°                                   7.4
5          C1-N2-C3-N4 -9°; S6-C7-C8-S9 104°; C7-C8-S9-C10 77°; C8-C11-S13-C14 171°; C19-C20-C21-N22 135°; hydrogen bond N2-H···O23 1.95 Å  13.0